**Enthalpies of homolysis of CON1CCOC(NC(C)=O)C1, calculated (gas phase, 298.15 K, ±2 kJ/mol)**

| bond | radicals formed | enthalpy of homolysis (kJ/mol) |
| --- | --- | --- |
| C-O | methyl radical, [CH3] + CC(=O)NC1CN([O])CCO1 | 223 |
| N-O | methoxy radical, C[O] + CC(=O)NC1C[N]CCO1 | 230 |
| C-N | CON1C[CH]OCC1 + CC([NH])=O | 403 |
| C-N | CON1CCOC([NH])C1 + acetyl radical, C[C]=O | 397 |
| C-C | CON1CCOC(N[C]=O)C1 + methyl radical, [CH3] | 370 |
| C-H | [CH2]ON1CCOC(NC(C)=O)C1 + hydrogen atom, [H] | 405 |
| C-H | CON1[CH]COC(NC(C)=O)C1 + hydrogen atom, [H] | 402 |
| C-H | CON1C[CH]OC(NC(C)=O)C1 + hydrogen atom, [H] | 409 |
| C-H | CON1CCO[C](NC(C)=O)C1 + hydrogen atom, [H] | 396 |
| N-H | CON1CCOC([N]C(C)=O)C1 + hydrogen atom, [H] | 455 |
| C-H | [CH2]C(=O)NC1CN(OC)CCO1 + hydrogen atom, [H] | 412 |
| C-H | CON1[CH]C(NC(C)=O)OCC1 + hydrogen atom, [H] | 399 |